Computed reaction energies (gas phase, 298.15 K, ±0.03 eV)

reaction                                                                                                 type                                                 heat of reaction (eV)
O=P(O)(O)OCC1CCC1 + chlorine, ClCl ⇌ O=P(O)(O)OCC1CCC1Cl + hydrogen chloride, Cl                         chlorination of a saturated carbon                   -1.415
O=P(O)(O)OCC1CCC1 + hydrogen, [H][H] ⇌ CCC(C)COP(=O)(O)O                                                 opening of the four-membered ring with hydrogen      -1.524
O=P(O)(O)OCC1CCC1 + hydrogen, [H][H] ⇌ CCCCCOP(=O)(O)O                                                   opening of the four-membered ring with hydrogen      -1.424
O=P(O)(O)OCC1CCC1 + methane, C ⇌ methylcyclobutane, CC1CCC1 + methyl phosphate, COP(=O)(O)O              exchange of groups with methane                      0.263
O=P(O)(O)OCC1CCC1 + water, O ⇌ phosphoric acid, O=P(O)(O)O + hydroxymethylcyclobutane, OCC1CCC1          hydrolysis of the phosphate                          0.169
O=P(O)(O)OCC1CCC1 + chlorine, ClCl ⇌ O=P(O)(O)OCC1CC(Cl)C1 + hydrogen chloride, Cl                       chlorination of a saturated carbon                   -1.386
CC(=O)NCC(=S)OC(F)(F)F + water, O ⇌ acetic acid, CC(=O)O + NCC(=S)OC(F)(F)F                              hydrolysis of the C(=O)-N bond                       0.240
CC(=O)NCC(=S)OC(F)(F)F + chlorine, ClCl ⇌ O=C(CCl)NCC(=S)OC(F)(F)F + hydrogen chloride, Cl               chlorination of a saturated carbon                   -1.145
CC(=O)NCC(=S)OC(F)(F)F + chlorine, ClCl ⇌ CC(=O)NC(Cl)C(=S)OC(F)(F)F + hydrogen chloride, Cl             chlorination of a saturated carbon                   -1.180
CC(=O)NCC(=S)OC(F)(F)F + methane, C ⇌ CCNC(C)=O + FC(F)(F)OC=S                                           exchange of groups with methane                      0.350
C=CC=CC=Cc1ccco1 + hydrogen bromide, Br ⇌ BrCCC=CC=Cc1ccco1                                              addition of hydrogen bromide to the C=C bond         -0.508
C=CC=CC=Cc1ccco1 + hydrogen bromide, Br ⇌ C=CC=CCC(Br)c1ccco1                                            addition of hydrogen bromide to the C=C bond         -0.304
C=CC=CC=Cc1ccco1 + water, O ⇌ OCCC=CC=Cc1ccco1                                                           addition of water to the C=C bond                    -0.202
C=CC=CC=Cc1ccco1 + ethylene, C=C ⇌ C=CC1C=CC(c2ccco2)CC1                                                 Diels-Alder reaction with ethylene                   -1.293
C=CC=CC=Cc1ccco1 + 1,3-butadiene, C=CC=C ⇌ C(C=CC1CC=CCC1)=Cc1ccco1                                      Diels-Alder reaction with 1,3-butadiene              -1.490
C=CC=CC=Cc1ccco1 + hydrogen, [H][H] ⇌ C=CC=CCCc1ccco1                                                    hydrogenation of the C=C bond                        -0.837
C=CC=CC=Cc1ccco1 + nitric acid, O[N+](=O)[O-] ⇌ C=CC=CC=Cc1cc([N+](=O)[O-])co1 + water, O                nitration of the aromatic ring with nitric acid      -1.179
C=CC=CC=Cc1ccco1 + 1,3-butadiene, C=CC=C ⇌ C=CC=CC1CC=CCC1c1ccco1                                        Diels-Alder reaction with 1,3-butadiene              -1.343
CC(=O)Oc1cc(CO)cc(CN)n1 + nitric acid, O[N+](=O)[O-] ⇌ CC(=O)Oc1cc(CO)c([N+](=O)[O-])c(CN)n1 + water, O  nitration of the aromatic ring with nitric acid      -1.124
CC(=O)Oc1cc(CO)cc(CN)n1 + water, O ⇌ acetic acid, CC(=O)O + NCc1cc(CO)cc(O)n1                            hydrolysis of the C(=O)-O bond                       -0.298
CC(=O)Oc1cc(CO)cc(CN)n1 + chlorine, ClCl ⇌ CC(=O)Oc1cc(C(O)Cl)cc(CN)n1 + hydrogen chloride, Cl           chlorination of a saturated carbon                   -1.396
CC(=O)Oc1cc(CO)cc(CN)n1 + chlorine, ClCl ⇌ CC(=O)Oc1cc(CO)c(Cl)c(CN)n1 + hydrogen chloride, Cl           chlorination of the aromatic ring                    -1.251
CC(=O)Oc1cc(CO)cc(CN)n1 + methane, C ⇌ ethane, CC + NCc1cc(CO)cc(OC=O)n1                                 exchange of groups with methane                      0.442
CC(=O)Oc1cc(CO)cc(CN)n1 + chlorine, ClCl ⇌ NCc1cc(CO)cc(OC(=O)CCl)n1 + hydrogen chloride, Cl             chlorination of a saturated carbon                   -0.967
CC(=O)Oc1cc(CO)cc(CN)n1 ⇌ CC(=O)Oc1cc(C=O)cc(CN)n1 + hydrogen, [H][H]                                    loss of hydrogen from the alcohol                    0.703
CC(=O)Oc1cc(CO)cc(CN)n1 + nitric acid, O[N+](=O)[O-] ⇌ CC(=O)Oc1nc(CN)cc(CO)c1[N+](=O)[O-] + water, O    nitration of the aromatic ring with nitric acid      -1.063
C#CCCC(=O)CC(O)CC#N + methane, C ⇌ C#CCCC(C)=O + CC(O)CC#N                                               exchange of groups with methane                      0.183
C#CCCC(=O)CC(O)CC#N ⇌ C#CCCC(=O)CC=CC#N + water, O                                                       loss of water                                        0.558
C#CCCC(=O)CC(O)CC#N ⇌ C#CCCC(=O)C=CCC#N + water, O                                                       loss of water                                        0.567
C#CCCC(=O)CC(O)CC#N + hydrogen, [H][H] ⇌ C#CCCC(O)CC(O)CC#N                                              hydrogenation of the C=O bond                        -0.550
C#CCCC(=O)CC(O)CC#N + hydrogen, [H][H] ⇌ C=CCCC(=O)CC(O)CC#N                                             hydrogenation of the C#C bond to C=C                 -1.733
C#CCCC(=O)CC(O)CC#N + hydrogen cyanide, C#N ⇌ C#CCCC(O)(C#N)CC(O)CC#N                                    addition of hydrogen cyanide to the carbonyl group   -0.325
C#CCCC(=O)CC(O)CC#N + water, O ⇌ C#CCCC(=O)CC(O)CC(N)=O                                                  addition of water to the C≡N bond                    -0.777
C#CCCC(=O)CC(O)CC#N ⇌ C#CCCC(=O)CC(=O)CC#N + hydrogen, [H][H]                                            loss of hydrogen from the alcohol                    0.843
C=CN1CCC(SC)C1 + water, O ⇌ CSC1CCN(C(C)O)C1                                                             addition of water to the C=C bond                    -0.484
C=CN1CCC(SC)C1 + 1,3-butadiene, C=CC=C ⇌ CSC1CCN(C2CC=CCC2)C1                                            Diels-Alder reaction with 1,3-butadiene              -1.514
C=CN1CCC(SC)C1 + hydrogen bromide, Br ⇌ CSC1CCN(CCBr)C1                                                  addition of hydrogen bromide to the C=C bond         -0.493
C=CN1CCC(SC)C1 + hydrogen bromide, Br ⇌ CSC1CCN(C(C)Br)C1                                                addition of hydrogen bromide to the C=C bond         -0.910
C=CN1CCC(SC)C1 + hydrogen peroxide, OO ⇌ C=CN1CCC(S(C)=O)C1 + water, O                                   oxidation of the sulfur atom with hydrogen peroxide  -2.298
C=CN1CCC(SC)C1 + bromine, BrBr ⇌ CSC1CCN(C(Br)CBr)C1                                                     addition of bromine to the C=C bond                  -1.334
C=CN1CCC(SC)C1 + hydrogen chloride, Cl ⇌ CSC1CCN(C(C)Cl)C1                                               addition of hydrogen chloride to the C=C bond        -0.757
C=CN1CCC(SC)C1 + chlorine, ClCl ⇌ C=CN1CCC(SCCl)C1 + hydrogen chloride, Cl                               chlorination of a saturated carbon                   -1.196